**Electron affinities of radicals, computed (isolated molecules, 298.15 K, machine-learned potential, ±0.5 kcal/mol)**

radical,anion,electron affinity (kcal/mol)
C=CC=C([O])CC=C,C=CC=C([O-])CC=C,44.9